One bond to hydrogen stretched or pressed, calculated positions (Å) and forces (eV/Å, ±0.009). Atoms in the order of the SMILES, hydrogens last

molecule              bond    relaxed length (Å)  length (Å)  force on H, away from its neighbour (eV/Å)  energy above the relaxed shape (eV)
CC#C[C@@H]1C[C@H]1Br  C1–H10  1.088               1.415       -4.461                                      0.995
OB(O)/C=C\C1CC1       O1–H9   0.959               1.056       -3.600                                      0.193

**CC#C[C@@H]1C[C@H]1Br**

C1: at (0.570, 2.485, -1.648); force (-0.415, 2.603, 2.360)
C2: at (0.136, 1.254, -0.995); force (0.071, 0.427, 0.017)
C3: at (-0.235, 0.237, -0.462); force (-0.029, -0.070, 0.042)
C4: at (-0.667, -0.971, 0.192); force (0.002, 0.004, -0.046)
C5: at (-0.631, -1.061, 1.706); force (0.035, 0.030, 0.022)
C6: at (0.356, -1.821, 0.891); force (-0.010, -0.006, 0.024)
Br7: at (0.202, -3.718, 0.779); force (0.004, 0.004, -0.007)
H8: at (-0.038, 2.682, -2.529); force (-0.057, 0.244, 0.186)
H9: at (1.609, 2.412, -1.963); force (0.017, 0.229, 0.212)
H10: at (0.447, 3.590, -0.772); force (0.402, -3.458, -2.789)
H11: at (-1.470, -1.512, -0.288); force (-0.007, 0.005, -0.004)
H12: at (-0.266, -0.200, 2.246); force (-0.010, -0.015, -0.007)
H13: at (-1.424, -1.619, 2.179); force (-0.006, -0.004, -0.005)
H14: at (1.384, -1.502, 0.869); force (0.006, 0.005, -0.005)

**OB(O)/C=C\C1CC1**

O1: at (-0.024, 2.123, -1.055); force (-0.025, 3.118, -1.429)
B2: at (-1.140, 1.391, -1.343); force (0.000, 0.191, -0.084)
O3: at (-2.079, 1.995, -2.142); force (-0.003, -0.020, 0.007)
C4: at (-1.345, -0.050, -0.799); force (0.004, -0.020, 0.021)
C5: at (-0.535, -0.748, 0.017); force (0.004, 0.000, 0.001)
C6: at (0.743, -0.312, 0.592); force (-0.031, -0.048, -0.005)
C7: at (1.090, -0.813, 1.977); force (-0.005, 0.015, 0.023)
C8: at (1.812, -1.363, 0.792); force (0.043, 0.002, -0.006)
H9: at (-0.072, 3.073, -1.513); force (0.043, -3.271, 1.509)
H10: at (-2.840, 1.441, -2.306); force (-0.028, -0.012, -0.014)
H11: at (-2.252, -0.568, -1.104); force (0.012, 0.011, -0.003)
H12: at (-0.834, -1.754, 0.308); force (0.001, 0.010, -0.005)
H13: at (1.077, 0.677, 0.332); force (0.003, 0.037, -0.005)
H14: at (1.615, -0.131, 2.628); force (-0.002, -0.013, -0.009)
H15: at (0.366, -1.448, 2.465); force (0.003, 0.007, 0.000)
H16: at (2.835, -1.058, 0.629); force (-0.010, -0.004, -0.001)
H17: at (1.581, -2.370, 0.479); force (-0.009, -0.001, 0.001)